## Calculated electron affinities of radicals (gas phase, 298.15 K, ±0.02 eV)

{"radical": "[CH2]C(=O)Cc1cccc(C)c1", "anion": "[CH2-]C(=O)Cc1cccc(C)c1", "electron_affinity_ev": 2.012}
{"radical": "CC(=O)[CH]c1cccc(C)c1", "anion": "CC(=O)[CH-]c1cccc(C)c1", "electron_affinity_ev": 2.038}
{"radical": "[CH2]C(=O)c1cscc1CO", "anion": "[CH2-]C(=O)c1cscc1CO", "electron_affinity_ev": 2.565}
{"radical": "CC(=O)c1cscc1C[O]", "anion": "CC(=O)c1cscc1C[O-]", "electron_affinity_ev": 2.420}
{"radical": "[CH2]S(=O)(=O)C=CC(=C)c1ccc(OC)cc1", "anion": "C=C(C=CS([CH2-])(=O)=O)c1ccc(OC)cc1", "electron_affinity_ev": 2.392}
{"radical": "CC(=O)[N]CC(=O)C(=O)O", "anion": "CC(=O)[N-]CC(=O)C(=O)O", "electron_affinity_ev": 3.845}